**Conformers, computed (isolated molecules, atoms numbered as in the SMILES, hydrogens last, ±0.004 eV)**

C#C[C@H]1C[C@H]2CO[C@H]2C[C@H]1C(F)(F)F:

| conformer | shape | relative energy (eV) |
| --- | --- | --- |
| 1 | C9-C10-C11-F12 -65° | 0.000 |
| 2 | C9-C10-C11-F12 -67° | 0.075 |
| 3 | C9-C10-C11-F12 71° | 0.130 |

C#C[C@H]1C[C@H]2CO[C@H]2C[C@@H]1C(F)(F)F:

| conformer | shape | relative energy (eV) |
| --- | --- | --- |
| 1 | C9-C10-C11-F12 48° | 0.000 |
| 2 | C9-C10-C11-F12 -56° | 0.042 |

NCc1cc(S)no1:

| conformer | shape | relative energy (eV) |
| --- | --- | --- |
| 1 | H9-N1-C2-C3 -60°; N1-C2-C3-C4 -114°; C4-C5-S6-H14 -179° | 0.000 |
| 2 | H9-N1-C2-C3 72°; N1-C2-C3-C4 15°; C4-C5-S6-H14 -180° | 0.013 |
| 3 | H9-N1-C2-C3 -60°; N1-C2-C3-C4 -114°; C4-C5-S6-H14 7° | 0.055 |
| 4 | H9-N1-C2-C3 170°; N1-C2-C3-C4 -16°; C4-C5-S6-H14 -10° | 0.064 |

Cn1nc(C(=O)O)nc1C#Cc1ccc2ccc(C#N)cc2c1:

| conformer | shape | relative energy (eV) |
| --- | --- | --- |
| 1 | N3-C4-C5-O6 1°; C4-C5-O7-H27 0°; hydrogen bond O7-H···N8 2.09 Å | 0.000 |
| 2 | N3-C4-C5-O6 0°; C4-C5-O7-H27 0°; hydrogen bond O7-H···N8 2.09 Å | 0.011 |
| 3 | N3-C4-C5-O6 -1°; C4-C5-O7-H27 0°; hydrogen bond O7-H···N8 2.09 Å | 0.014 |
| 4 | N3-C4-C5-O6 0°; C4-C5-O7-H27 0°; hydrogen bond O7-H···N8 2.09 Å | 0.039 |
| 5 | N3-C4-C5-O6 180°; C4-C5-O7-H27 -180° | 0.065 |

CCCNC(=O)CO:

| conformer | shape | relative energy (eV) |
| --- | --- | --- |
| 1 | C1-C2-C3-N4 178°; C2-C3-N4-C5 -81°; C3-N4-C5-O6 -2°; N4-C5-C7-O8 -177°; C5-C7-O8-H19 -4°; hydrogen bond O8-H···O6 1.98 Å | 0.000 |
| 2 | C1-C2-C3-N4 63°; C2-C3-N4-C5 -103°; C3-N4-C5-O6 -2°; N4-C5-C7-O8 178°; C5-C7-O8-H19 2°; hydrogen bond O8-H···O6 1.98 Å | 0.002 |
| 3 | C1-C2-C3-N4 63°; C2-C3-N4-C5 84°; C3-N4-C5-O6 3°; N4-C5-C7-O8 -179°; C5-C7-O8-H19 0°; hydrogen bond O8-H···O6 1.98 Å | 0.003 |
| 4 | C1-C2-C3-N4 178°; C2-C3-N4-C5 -81°; C3-N4-C5-O6 -5°; N4-C5-C7-O8 8°; C5-C7-O8-H19 85° | 0.034 |
| 5 | C1-C2-C3-N4 -63°; C2-C3-N4-C5 -79°; C3-N4-C5-O6 -3°; N4-C5-C7-O8 9°; C5-C7-O8-H19 86° | 0.038 |

CN([C@H]1CC[C@]2(O)CCN[C@H]2[C@H]1Cl)C(C)(C)C:

| conformer | shape | relative energy (eV) |
| --- | --- | --- |
| 1 | C1-N2-C3-C4 -27°; C5-C6-O7-H26 79°; C1-N2-C14-C15 76°; N2 on C3 equatorial; O7 on C6 axial; C8 on C6 equatorial; N10 on C11 equatorial; Cl13 on C12 axial | 0.000 |
| 2 | C1-N2-C3-C4 -51°; C5-C6-O7-H26 75°; C1-N2-C14-C15 179°; N2 on C3 equatorial; O7 on C6 axial; C8 on C6 equatorial; N10 on C11 equatorial; Cl13 on C12 axial | 0.077 |
| 3 | C1-N2-C3-C4 -28°; C5-C6-O7-H26 -75°; C1-N2-C14-C15 76°; N2 on C3 equatorial; O7 on C6 axial; C8 on C6 equatorial; N10 on C11 equatorial; Cl13 on C12 axial | 0.143 |